**Geometry (computed, gas phase, Å, at the energy minimum)**

CS[C@@]1(C(=O)COc2ccnc3nnsc23)C[C@H]1OC(F)(F)F, C12H10F3N3O3S2

Rotational constants (GHz): 0.432, 0.094, 0.092

33
CS[C@@]1(C(=O)COc2ccnc3nnsc23)C[C@H]1OC(F)(F)F
C 4.2773 -0.4933 -1.2412
C -3.7843 -0.3973 -1.2435
H 0.0213 -0.9218 -0.2292
H 3.4328 2.3798 1.2450
O -1.6323 0.2702 -0.6250
C -2.5543 -1.8422 0.1761
H 2.1638 1.6619 3.2469
C -2.6019 -0.6592 -0.5363
F 3.3033 -1.3654 -0.9654
N -4.7943 -2.4815 -0.5041
C 1.8776 1.0326 0.4396
H 0.5335 0.9699 3.0655
H -1.6852 -2.1283 0.7480
O 4.1968 0.6218 -0.4867
C 0.5135 1.1557 -0.1677
N -5.9310 -0.9499 -1.9330
H 1.7677 0.1065 3.9988
F 5.4377 -1.0637 -1.0015
C -4.8243 -1.3312 -1.1894
H 2.6445 1.4921 -1.6006
F 4.1929 -0.2235 -2.5453
S -4.2606 0.9030 -2.2231
C 1.5953 0.7421 3.1334
S 2.1727 -0.1828 1.6968
N -5.7917 0.1651 -2.5154
H -3.6227 -3.6274 0.7154
C 2.7086 2.3100 0.4475
H -0.6435 -0.0696 1.1634
C -3.6714 -2.7035 0.1537
C -0.4474 0.0137 0.0908
H 2.2009 3.2132 0.1449
C 2.9808 1.3077 -0.5897
O 0.2240 2.0953 -0.8688

CS[C@@]1(C(=O)N(B(O)O)c2nc[nH]n2)C[C@](S)([N+](=O)[O-])C[C@@H](Br)N1, C9H14BBrN6O5S2

Rotational constants (GHz): 0.203, 0.163, 0.137

38
CS[C@@]1(C(=O)N(B(O)O)c2nc[nH]n2)C[C@](S)([N+](=O)[O-])C[C@@H](Br)N1
Br -3.1597 2.0142 -1.4193
C 1.1985 1.4947 1.9047
H 0.1686 -3.9818 0.2841
N 1.2044 -0.0266 -2.4395
H -0.8325 2.9529 1.3206
C -0.1551 -0.7308 -2.5606
O 1.2050 1.1762 -2.2315
H -1.7711 -0.5187 2.7191
C 2.3894 3.2001 2.1183
H -2.7029 -0.5180 -0.3272
H 3.7477 2.1684 3.3818
C 0.0536 -3.4057 1.1975
O 2.1919 -0.7241 -2.5533
S -0.1588 -1.6107 -4.1451
N 2.9117 2.1903 2.8272
H 2.8249 4.1821 2.0690
C 0.4668 -0.3342 0.6145
N 0.1374 0.6864 1.4685
C -1.5775 0.9090 -1.2647
N 1.2912 2.7962 1.5122
H -0.7756 1.5782 -0.9659
O -2.0554 0.3974 2.6661
H -0.1721 -4.0795 2.0204
B -1.2508 1.1441 1.8715
C -0.3174 -1.6929 -1.3819
N 2.1518 1.0796 2.7135
H -1.1151 -2.3841 -1.6549
H 0.9635 -2.8530 1.4177
H 0.9263 -2.3476 -3.8797
O 1.5992 -0.6966 0.3692
C -1.2899 0.2865 -2.6206
H -2.1818 -0.2496 -2.9527
S -1.3586 -2.2896 1.0950
H 0.6070 -2.2515 -1.2511
O -1.5636 2.4484 1.6940
N -1.8102 -0.0517 -0.1995
H -1.0662 1.0600 -3.3517
C -0.7243 -1.0177 -0.0654

CS[C@@]1(C(=O)N(B(O)O)c2nc[nH]n2)C[C@](S)([N+](=O)[O-])C[C@H](Br)N1, C9H14BBrN6O5S2

Rotational constants (GHz): 0.223, 0.165, 0.143

38
CS[C@@]1(C(=O)N(B(O)O)c2nc[nH]n2)C[C@](S)([N+](=O)[O-])C[C@H](Br)N1
N -2.8132 0.3541 0.2565
C 2.2341 -0.3353 -0.2659
H -3.1560 1.6184 1.9626
N 1.2193 0.7660 -2.2650
H -0.1307 -0.2261 3.5175
H 2.0369 -2.5310 -2.3161
C 0.3731 -2.1738 -1.0048
O -2.6510 2.1991 2.5402
H -2.5611 1.1983 -2.7740
O 1.4744 1.8214 -1.7120
H -0.9339 -1.2440 0.2428
C 1.3000 -1.7483 -2.1381
H 3.9754 0.7818 -2.1907
H -1.0543 -1.3441 2.4735
N -0.8010 1.3586 1.1701
C 2.0188 -0.4528 -1.7673
O 1.4043 1.6209 1.6556
H 0.8518 -2.8905 -0.3351
H 2.8756 -1.1754 0.0071
N -0.1147 -1.0053 -0.3040
S 3.5861 -0.4058 -2.6733
S 1.3288 -1.4345 2.0110
C -0.1341 -1.2031 3.0389
O -0.4737 2.7063 3.2112
C -1.6793 1.0948 0.1120
H 0.4374 2.6365 2.8944
N -1.4619 1.5663 -1.0968
H 0.7433 -1.5845 -3.0558
N -2.4992 1.0481 -1.7824
C 0.5358 0.9798 1.1004
H -0.0813 -1.9723 3.8057
O 0.4477 0.6236 -3.1944
H -4.1957 -0.1508 -1.3020
Br -1.1604 -3.1380 -1.7065
H 2.7579 0.5787 -0.0031
B -1.3153 2.1281 2.3364
C -3.2978 0.3420 -0.9738
C 0.9140 -0.4071 0.5252